**Vibrations (calculated, isolated molecules, harmonic)**

CC(=O)OC(=O)CC(=O)c1cccs1, C9H8O4S

Vibrational wavenumbers, cm⁻¹: 19, 40, 56, 81, 100, 126, 131, 160, 205, 246, 267, 356, 406, 448, 454, 540, 556, 575, 585, 616, 668, 680, 735, 762, 782, 848, 861, 879, 928, 946, 960, 996, 1036, 1072, 1081, 1102, 1164, 1233, 1252, 1266, 1274, 1371, 1393, 1408, 1439, 1458, 1478, 1484, 1562, 1725, 1825, 1838, 3064, 3078, 3135, 3143, 3185, 3218, 3232, 3252
Zero-point energy: 98.3 kcal/mol
Entropy at 298.15 K (vibrations below 60 cm^-1 counted as 60): 492.8 J/(mol K)
Rotational constants (GHz): 1.207, 0.369, 0.331

CC(C)(C)C(=O)CC(=O)CC(=O)O, C9H14O4

Vibrational wavenumbers, cm⁻¹: 13, 23, 48, 64, 67, 161, 186, 214, 234, 242, 270, 291, 317, 326, 358, 368, 408, 446, 460, 508, 546, 589, 620, 659, 674, 791, 802, 868, 916, 941, 956, 960, 967, 971, 1032, 1049, 1091, 1160, 1194, 1212, 1246, 1263, 1271, 1294, 1316, 1368, 1403, 1406, 1409, 1426, 1433, 1436, 1485, 1487, 1492, 1507, 1513, 1524, 1752, 1765, 1810, 3034, 3038, 3044, 3065, 3074, 3110, 3114, 3117, 3119, 3120, 3127, 3128, 3136, 3768
Zero-point energy: 139.5 kcal/mol
Entropy at 298.15 K (vibrations below 60 cm^-1 counted as 60): 504.1 J/(mol K)
Rotational constants (GHz): 1.140, 0.558, 0.460

CC(C)(C)C(=O)CC(=O)CO, C8H14O3

Vibrational wavenumbers, cm⁻¹: 34, 53, 77, 132, 163, 185, 194, 236, 249, 280, 295, 354, 367, 373, 458, 470, 509, 520, 583, 653, 659, 756, 809, 854, 954, 956, 962, 969, 986, 1032, 1047, 1087, 1116, 1163, 1220, 1242, 1262, 1267, 1278, 1337, 1367, 1405, 1409, 1434, 1455, 1465, 1475, 1486, 1489, 1492, 1508, 1514, 1526, 1729, 1775, 3018, 3037, 3037, 3045, 3079, 3113, 3113, 3114, 3122, 3123, 3125, 3133, 3169, 3708
Zero-point energy: 133.8 kcal/mol
Entropy at 298.15 K (vibrations below 60 cm^-1 counted as 60): 459.9 J/(mol K)
Rotational constants (GHz): 1.796, 0.731, 0.622

CC(C)(C)C(=O)CC(=O)Cc1ccccc1, C14H18O2

Vibrational wavenumbers, cm⁻¹: 21, 26, 33, 56, 78, 84, 148, 186, 195, 236, 253, 271, 282, 317, 347, 347, 373, 391, 411, 455, 459, 493, 547, 571, 628, 642, 663, 713, 752, 786, 813, 847, 863, 865, 932, 951, 956, 961, 968, 978, 993, 1008, 1019, 1036, 1046, 1051, 1083, 1101, 1143, 1173, 1186, 1201, 1224, 1241, 1263, 1270, 1275, 1315, 1333, 1337, 1367, 1403, 1408, 1433, 1470, 1473, 1486, 1489, 1490, 1491, 1508, 1514, 1525, 1533, 1633, 1652, 1741, 1767, 3034, 3035, 3043, 3067, 3074, 3110, 3111, 3120, 3121, 3124, 3131, 3131, 3161, 3173, 3178, 3188, 3197, 3208
Zero-point energy: 181.2 kcal/mol
Entropy at 298.15 K (vibrations below 60 cm^-1 counted as 60): 538.2 J/(mol K)
Rotational constants (GHz): 1.126, 0.275, 0.248

CC(C)(C)C(=O)CC(=O)OC(F)(F)F, C8H11F3O3

Vibrational wavenumbers, cm⁻¹: 22, 32, 42, 66, 115, 140, 172, 190, 216, 229, 262, 282, 318, 351, 358, 367, 384, 436, 454, 545, 557, 570, 610, 634, 653, 744, 831, 855, 878, 950, 955, 961, 969, 978, 1035, 1047, 1088, 1154, 1210, 1245, 1265, 1266, 1278, 1291, 1304, 1355, 1402, 1408, 1433, 1454, 1486, 1491, 1493, 1508, 1514, 1526, 1769, 1870, 3034, 3036, 3044, 3081, 3112, 3112, 3117, 3120, 3121, 3139, 3139
Zero-point energy: 118.8 kcal/mol
Entropy at 298.15 K (vibrations below 60 cm^-1 counted as 60): 507.9 J/(mol K)
Rotational constants (GHz): 1.428, 0.339, 0.324

CC(C)(C)C(=O)CC(=O)[N+](=O)[O-], C7H11NO4

Vibrational wavenumbers, cm⁻¹: 36, 47, 55, 90, 125, 190, 220, 224, 263, 279, 306, 320, 350, 366, 386, 418, 459, 496, 575, 595, 654, 693, 824, 847, 870, 939, 956, 962, 970, 1030, 1044, 1089, 1102, 1220, 1248, 1263, 1290, 1349, 1364, 1404, 1409, 1435, 1441, 1486, 1488, 1492, 1508, 1514, 1525, 1632, 1760, 1903, 3034, 3040, 3046, 3084, 3111, 3116, 3118, 3123, 3128, 3138, 3146
Zero-point energy: 113.8 kcal/mol
Entropy at 298.15 K (vibrations below 60 cm^-1 counted as 60): 472.6 J/(mol K)
Rotational constants (GHz): 1.769, 0.589, 0.546